A distorted molecule, calculated forces (eV/Å, ±0.009) and positions (Å). Atoms in the order of the SMILES, hydrogens last

# CSCC(=O)OC(=O)CC(=O)O

Energy above the relaxed shape: 1.516 eV

atom Fx Fy Fz x y z
C1 -3.379 -2.880 3.953 -0.613 1.262 -2.351
S2 1.985 1.149 -1.937 -0.192 -0.447 -2.662
C3 -1.627 -1.942 1.794 -1.119 -1.330 -1.545
C4 -0.251 2.012 -1.727 -0.631 -1.298 -0.083
O5 1.145 -1.727 0.678 0.229 -1.928 0.402
O6 -1.481 -0.271 -2.040 -1.196 -0.209 0.536
C7 0.971 -1.909 0.979 -0.826 0.387 1.660
O8 -1.040 1.641 0.884 -1.624 1.013 2.251
C9 2.689 2.406 3.238 0.506 0.011 2.192
C10 -3.183 3.601 -6.166 1.652 0.351 1.307
O11 -0.473 -1.650 3.096 1.523 1.042 0.237
O12 4.586 -2.316 1.807 2.780 -0.091 1.587
H13 0.304 0.308 -0.254 -0.332 1.517 -1.332
H14 0.442 -0.046 0.114 -1.719 1.334 -2.407
H15 2.208 2.702 -3.286 -0.286 1.876 -3.044
H16 -0.166 0.329 0.457 -1.011 -2.362 -1.924
H17 0.118 -0.049 0.064 -2.178 -1.055 -1.577
H18 -0.940 -1.082 -1.943 0.752 0.676 3.159
H19 -0.615 -0.499 -0.330 0.670 -0.975 2.598
H20 -1.293 0.220 0.617 3.468 0.074 0.894

Bond to hydrogen, length, relaxed length, force on H away from its neighbour:
C1–H13 1.087 1.085 -0.087
C1–H14 1.110 1.088 -0.449
C1–H15 0.982 1.088 4.744
C3–H16 1.105 1.088 -0.480
C3–H17 1.095 1.088 -0.128
C9–H18 1.199 1.090 -2.360
C9–H19 1.079 1.086 0.238
O12–H20 0.990 0.964 -1.293